Conformers (computed, isolated molecules, atoms numbered as in the SMILES, hydrogens last, ±0.1 kcal/mol):

NS(=O)(=O)[C@@H]1CCCN[C@@H]2CCS[C@H]12:

conformer,shape,relative energy (kcal/mol)
1,H15-N1-S2-O3 -179°; N1-S2-C5-C6 59°,0.00
2,H15-N1-S2-O3 -8°; N1-S2-C5-C6 57°,0.47
3,H15-N1-S2-O3 -47°; N1-S2-C5-C6 60°,0.86
4,H15-N1-S2-O3 6°; N1-S2-C5-C6 -64°,1.86
5,H15-N1-S2-O3 3°; N1-S2-C5-C6 178°,2.15

NS(=O)(=O)[C@@H]1CCCN[C@H]2CCS[C@@H]21:

conformer,shape,relative energy (kcal/mol)
1,H15-N1-S2-O3 57°; N1-S2-C5-C6 -155°,0.00
2,H15-N1-S2-O3 21°; N1-S2-C5-C6 178°,2.06
3,H15-N1-S2-O3 173°; N1-S2-C5-C6 57°,2.30
4,H15-N1-S2-O3 173°; N1-S2-C5-C6 57°,3.21
5,H15-N1-S2-O3 133°; N1-S2-C5-C6 -62°,3.93

NS(=O)(=O)[C@@H]1CCCNc2nnncc21:

conformer,shape,relative energy (kcal/mol)
1,H16-N1-S2-O3 3°; N1-S2-C5-C6 -166°,0.00
2,H16-N1-S2-O3 -137°; N1-S2-C5-C6 84°,0.95
3,H16-N1-S2-O3 2°; N1-S2-C5-C6 -174°,2.15
4,H16-N1-S2-O3 6°; N1-S2-C5-C6 -62°,2.59
5,H16-N1-S2-O3 3°; N1-S2-C5-C6 59°,3.34

NS(=O)(=O)[C@@H]1CCCO1:

conformer,shape,relative energy (kcal/mol)
1,H10-N1-S2-O3 -173°; N1-S2-C5-C6 173°,0.00
2,H10-N1-S2-O3 56°; N1-S2-C5-C6 168°,0.05
3,H10-N1-S2-O3 17°; N1-S2-C5-C6 180°,0.45
4,H10-N1-S2-O3 -8°; N1-S2-C5-C6 65°,1.93
5,H10-N1-S2-O3 -129°; N1-S2-C5-C6 -68°,2.61